# Electron affinities of radicals (calculated, gas phase, 298.15 K, ±0.02 eV)

radical: anion; electron affinity (eV)
- CC(=O)[C]1CCC2CCCC2CS1: CC(=O)[C-]1CCC2CCCC2CS1; 1.717
- C=C(C)[C](C#N)CCO: C=C(C)[C-](C#N)CCO; 1.800
- CS(=O)(=O)[C]1CCCC1O: CS(=O)(=O)[C-]1CCCC1O; 2.060
- [CH2]C(=O)C1CCC2CCCC2CS1: [CH2-]C(=O)C1CCC2CCCC2CS1; 2.175
- C=C(C)C(C#N)CC[O]: C=C(C)C(C#N)CC[O-]; 2.465
- [CH2]S(=O)(=O)C1CCCC1O: [CH2-]S(=O)(=O)C1CCCC1O; 2.505
- CS(=O)(=O)C1CCCC1[O]: CS(=O)(=O)C1CCCC1[O-]; 2.789